A relaxed molecule, computed positions (bohr). Atoms in the order of the SMILES, hydrogens last

| atom | x (bohr) | y (bohr) | z (bohr) |
| --- | --- | --- | --- |
| C1 | -1.634 | 3.648 | -1.853 |
| C2 | -1.276 | 1.000 | -0.753 |
| C3 | -3.469 | -0.706 | -1.546 |
| C4 | -1.173 | 1.182 | 2.120 |
| C5 | 1.085 | -0.084 | -1.947 |
| O6 | 3.545 | 0.600 | -1.012 |
| C7 | 2.801 | -2.003 | -0.939 |
| C8 | 2.556 | -3.242 | 1.604 |
| N9 | 3.915 | -2.125 | 3.454 |
| O10 | 1.334 | -5.172 | 1.865 |
| H11 | -3.381 | 4.482 | -1.141 |
| H12 | -1.749 | 3.589 | -3.910 |
| H13 | -0.070 | 4.879 | -1.328 |
| H14 | -5.249 | 0.068 | -0.857 |
| H15 | -3.594 | -0.850 | -3.599 |
| H16 | -3.234 | -2.601 | -0.772 |
| H17 | 0.483 | 2.233 | 2.741 |
| H18 | -1.164 | -0.672 | 3.009 |
| H19 | -2.850 | 2.182 | 2.782 |
| H20 | 1.003 | -0.022 | -4.002 |
| H21 | 3.757 | -3.211 | -2.293 |
| H22 | 3.735 | -2.780 | 5.226 |
| H23 | 4.623 | -0.391 | 3.152 |

Bonds of each atom but hydrogen, with their lengths:
C1: C2 2.890, H11 2.063, H12 2.061, H13 2.058
C2: C1 2.890, C3 2.889, C4 2.881, C5 2.859
C3: C2 2.889, H14 2.060, H15 2.062, H16 2.060
C4: C2 2.881, H17 2.057, H18 2.056, H19 2.062
C5: C2 2.859, O6 2.719, C7 2.765, H20 2.058
O6: C5 2.719, C7 2.708
C7: C5 2.765, O6 2.708, C8 2.839, H21 2.051
C8: C7 2.839, N9 2.553, O10 2.299
N9: C8 2.553, H22 1.898, H23 1.897
O10: C8 2.299

Double bond: C8=O10

SMILES: CC(C)(C)[C@H]1O[C@H]1C(N)=O